## Calculated isomers of C10H8F3NO4 (gas phase, 298.15 K, ±0.8 kcal/mol)

isomer: relative enthalpy (kcal/mol)
COC(=O)c1cccc(C(N)=O)c1OC(F)(F)F: 0.0
O=Cc1nc2c(o1)C[C@@](C=O)(OC(F)(F)F)CC2: 33.0
O=C[C@@H](COC(F)(F)F)c1ccc([N+](=O)[O-])cc1: 82.1